# Bond dissociation enthalpy by substituent (computed, isolated molecules, 298.15 K, ±2 kJ/mol)

substituent: molecule | product | bond dissociation enthalpy (kJ/mol)
- methylthio: CSc1ccc(Cc2ccccc2)o1 | CSc1c[c]c(Cc2ccccc2)o1 + [H] | 501.3
- phenyl: c1ccc(Cc2ccc(-c3ccccc3)o2)cc1 | [c]1cc(-c2ccccc2)oc1Cc1ccccc1 + [H] | 502.8
- ethyl: CCc1ccc(Cc2ccccc2)o1 | CCc1c[c]c(Cc2ccccc2)o1 + [H] | 501.3
- methoxycarbonyl: COC(=O)c1ccc(Cc2ccccc2)o1 | COC(=O)c1c[c]c(Cc2ccccc2)o1 + [H] | 504.9
- bromo: Brc1ccc(Cc2ccccc2)o1 | Brc1c[c]c(Cc2ccccc2)o1 + [H] | 501.3

- amino: CS(=O)(=O)CC(N)CN | [CH2]S(C)(=O)=O + N[CH]CN | 362.5
- cyclopropyl: CS(=O)(=O)CC(N)CC1CC1 | [CH2]S(C)(=O)=O + N[CH]CC1CC1 | 361.6
- methoxycarbonyl: COC(=O)CC(N)CS(C)(=O)=O | COC(=O)C[CH]N + [CH2]S(C)(=O)=O | 361.9
- H: CC(N)CS(C)(=O)=O | C[CH]N + [CH2]S(C)(=O)=O | 363.8
- ethynyl: C#CCC(N)CS(C)(=O)=O | C#CC[CH]N + [CH2]S(C)(=O)=O | 365.0